**Computed electron affinities of radicals (isolated molecules, 298.15 K, from a machine-learned potential, ±2 kJ/mol)**

radical: anion; electron affinity (kJ/mol)
[CH2]S(=O)(=O)COc1ccccc1: [CH2-]S(=O)(=O)COc1ccccc1; 245.9
CS(=O)(=O)[CH]Oc1ccccc1: CS(=O)(=O)[CH-]Oc1ccccc1; 210.7